Relaxed molecules, calculated positions (Å). Atoms in the order of the SMILES, hydrogens last

C1: at (4.401, -0.535, 0.622)
O2: at (3.583, 0.417, 1.279)
C3: at (2.318, -0.114, 1.664)
C4: at (1.325, -0.205, 0.514)
C5: at (1.004, 1.158, -0.082)
O6: at (2.158, 1.778, -0.631)
C7: at (0.018, 1.089, -1.252)
O8: at (0.596, 0.376, -2.323)
C9: at (-1.283, 0.448, -0.858)
C10: at (-2.152, 1.136, -0.009)
C11: at (-3.342, 0.558, 0.408)
C12: at (-3.650, -0.716, -0.046)
N13: at (-4.908, -1.335, 0.387)
O14: at (-5.620, -0.699, 1.152)
O15: at (-5.168, -2.449, -0.043)
C16: at (-2.815, -1.418, -0.898)
C17: at (-1.624, -0.828, -1.302)
H18: at (4.540, -1.418, 1.249)
H19: at (5.362, -0.060, 0.448)
H20: at (3.976, -0.842, -0.336)
H21: at (1.940, 0.563, 2.431)
H22: at (2.464, -1.097, 2.121)
H23: at (1.693, -0.867, -0.270)
H24: at (0.407, -0.649, 0.905)
H25: at (0.569, 1.797, 0.697)
H26: at (2.892, 1.593, -0.028)
H27: at (-0.179, 2.123, -1.557)
H28: at (1.483, 0.740, -2.418)
H29: at (-1.903, 2.135, 0.321)
H30: at (-4.027, 1.074, 1.061)
H31: at (-3.100, -2.403, -1.233)
H32: at (-0.956, -1.347, -1.972)

Bonds of each atom but hydrogen, with their lengths:
C1: O2 1.417, H18 1.092, H19 1.086, H20 1.092
O2: C1 1.417, C3 1.425
C3: O2 1.425, C4 1.522, H21 1.091, H22 1.094
C4: C3 1.522, C5 1.522, H23 1.090, H24 1.092
C5: C4 1.522, O6 1.420, C7 1.532, H25 1.097
O6: C5 1.420, H26 0.968
C7: C5 1.532, O8 1.410, C9 1.503, H27 1.096
O8: C7 1.410, H28 0.963
C9: C7 1.503, C10 1.396, C17 1.393
C10: C9 1.396, C11 1.387, H29 1.081
C11: C10 1.387, C12 1.387, H30 1.078
C12: C11 1.387, N13 1.467, C16 1.384
N13: C12 1.467, O14 1.223, O15 1.222
O14: N13 1.223
O15: N13 1.222
C16: C12 1.384, C17 1.389, H31 1.079
C17: C9 1.393, C16 1.389, H32 1.079

Double bond: N13=O14
Aromatic bonds: C9:C10, C9:C17, C10:C11, C11:C12, C12:C16, C16:C17

C5 [C@@H]: H25, O6, C7 clockwise seen from C4
C7 [C@@H]: H27, O8, C9 clockwise seen from C5

SMILES: COCC[C@@H](O)[C@@H](O)c1ccc([N+](=O)[O-])cc1

N1: at (-2.614, 2.903, -4.042)
C2: at (-1.954, 2.122, -3.496)
C3: at (-1.139, 1.154, -2.820)
C4: at (0.054, 1.553, -2.216)
C5: at (0.838, 0.614, -1.561)
C6: at (0.443, -0.721, -1.509)
C7: at (1.273, -1.737, -0.780)
O8: at (0.699, -2.039, 0.510)
C9: at (0.980, -1.147, 1.454)
O10: at (1.712, -0.200, 1.352)
O11: at (0.323, -1.505, 2.564)
C12: at (0.444, -0.568, 3.615)
C13: at (-0.373, 0.671, 3.326)
O14: at (-1.058, 0.845, 2.361)
O15: at (-0.231, 1.557, 4.328)
C16: at (-0.750, -1.110, -2.117)
C17: at (-1.544, -0.181, -2.771)
H18: at (0.354, 2.590, -2.257)
H19: at (1.750, 0.918, -1.070)
H20: at (1.268, -2.692, -1.298)
H21: at (2.294, -1.391, -0.645)
H22: at (0.055, -1.054, 4.505)
H23: at (1.480, -0.281, 3.781)
H24: at (-0.776, 2.322, 4.104)
H25: at (-1.061, -2.145, -2.073)
H26: at (-2.469, -0.478, -3.241)

Bonds of each atom but hydrogen, with their lengths:
N1: C2 1.159
C2: N1 1.159, C3 1.435
C3: C2 1.435, C4 1.395, C17 1.396
C4: C3 1.395, C5 1.388, H18 1.080
C5: C4 1.388, C6 1.393, H19 1.079
C6: C5 1.393, C7 1.501, C16 1.394
C7: C6 1.501, O8 1.444, H20 1.086, H21 1.086
O8: C7 1.444, C9 1.329
C9: O8 1.329, O10 1.201, O11 1.339
O10: C9 1.201
O11: C9 1.339, C12 1.413
C12: O11 1.413, C13 1.512, H22 1.086, H23 1.088
C13: C12 1.512, O14 1.196, O15 1.345
O14: C13 1.196
O15: C13 1.345, H24 0.966
C16: C6 1.394, C17 1.386, H25 1.082
C17: C3 1.396, C16 1.386, H26 1.079

Double bonds: C9=O10, C13=O14
Triple bond: N1#C2
Aromatic bonds: C3:C4, C3:C17, C4:C5, C5:C6, C6:C16, C16:C17

SMILES: N#Cc1ccc(COC(=O)OCC(=O)O)cc1

C1: at (-2.726, -2.144, -1.000)
C2: at (-2.840, -1.959, 0.315)
C3: at (-2.892, -0.634, 1.017)
C4: at (-2.712, 0.580, 0.115)
C5: at (-1.371, 0.686, -0.581)
O6: at (-1.303, 1.096, -1.724)
C7: at (-0.133, 0.324, 0.204)
C8: at (1.144, 0.510, -0.600)
O9: at (1.306, 1.871, -0.971)
C10: at (2.396, 0.068, 0.153)
C11: at (3.608, 0.124, -0.768)
C12: at (2.643, 0.895, 1.410)
H13: at (-2.704, -3.142, -1.415)
H14: at (-2.657, -1.323, -1.700)
H15: at (-2.911, -2.830, 0.958)
H16: at (-3.852, -0.549, 1.532)
H17: at (-2.140, -0.625, 1.811)
H18: at (-2.807, 1.486, 0.720)
H19: at (-3.482, 0.626, -0.654)
H20: at (-0.115, 0.939, 1.108)
H21: at (-0.227, -0.716, 0.529)
H22: at (1.063, -0.104, -1.504)
H23: at (0.590, 2.060, -1.584)
H24: at (2.229, -0.974, 0.444)
H25: at (3.798, 1.149, -1.080)
H26: at (4.496, -0.252, -0.259)
H27: at (3.449, -0.478, -1.664)
H28: at (3.580, 0.591, 1.880)
H29: at (1.852, 0.774, 2.149)
H30: at (2.717, 1.952, 1.158)

Bonds of each atom but hydrogen, with their lengths:
C1: C2 1.333, H13 1.081, H14 1.081
C2: C1 1.333, C3 1.500, H15 1.085
C3: C2 1.500, C4 1.523, H16 1.093, H17 1.094
C4: C3 1.523, C5 1.515, H18 1.094, H19 1.089
C5: C4 1.515, O6 1.216, C7 1.510
O6: C5 1.216
C7: C5 1.510, C8 1.520, H20 1.094, H21 1.094
C8: C7 1.520, O9 1.420, C10 1.526, H22 1.096
O9: C8 1.420, H23 0.961
C10: C8 1.526, C11 1.523, C12 1.525, H24 1.095
C11: C10 1.523, H25 1.088, H26 1.090, H27 1.091
C12: C10 1.525, H28 1.091, H29 1.089, H30 1.089

Double bonds: C1=C2, C5=O6

C8 [C@@H]: H22, O9, C10 clockwise seen from C7

SMILES: C=CCCC(=O)C[C@@H](O)C(C)C